## Computed electron affinities of radicals (isolated molecules, 298.15 K, from a machine-learned potential, ±0.02 eV)

| radical | anion | electron affinity (eV) |
| --- | --- | --- |
| COCN(C)C(=O)[CH]C(C)=O | COCN(C)C(=O)[CH-]C(C)=O | 2.648 |
| [CH2]C(=O)CC(=O)N(C)COC | [CH2-]C(=O)CC(=O)N(C)COC | 2.287 |
| COCN(C)C(=O)[CH]C(F)(F)F | COCN(C)C(=O)[CH-]C(F)(F)F | 2.741 |
| COCN(C)C(=O)[CH]C(N)=O | COCN(C)C(=O)[CH-]C(N)=O | 2.746 |
| COCN(C)C(=O)CC([NH])=O | COCN(C)C(=O)CC([NH-])=O | 3.360 |
| COCN(C)C(=O)[CH]C=O | COCN(C)C(=O)[CH-]C=O | 2.758 |